## Reaction thermochemistry (calculated, isolated molecules, 298.15 K, from a machine-learned potential, ±0.05 eV)

reaction: type; ΔH (eV)
O=C1CC(Cc2ccccc2)CCN1[N+](=O)[O-] + methane (C) = CC1CCN([N+](=O)[O-])C(=O)C1 + toluene (Cc1ccccc1): exchange of groups with methane; 0.142
O=C1CC(Cc2ccccc2)CCN1[N+](=O)[O-] + chlorine (ClCl) = O=C1CC(Cc2cccc(Cl)c2)CCN1[N+](=O)[O-] + hydrogen chloride (Cl): chlorination of the aromatic ring; -1.270
O=C1CC(Cc2ccccc2)CCN1[N+](=O)[O-] + nitric acid (O[N+](=O)[O-]) = O=C1CC(Cc2cccc([N+](=O)[O-])c2)CCN1[N+](=O)[O-] + water (O): nitration of the aromatic ring with nitric acid; -1.298
O=C1CC(Cc2ccccc2)CCN1[N+](=O)[O-] + chlorine (ClCl) = O=C1CC(C(Cl)c2ccccc2)CCN1[N+](=O)[O-] + hydrogen chloride (Cl): chlorination of a saturated carbon; -1.256
O=C1CC(Cc2ccccc2)CCN1[N+](=O)[O-] + chlorine (ClCl) = O=C1CC(Cl)(Cc2ccccc2)CCN1[N+](=O)[O-] + hydrogen chloride (Cl): chlorination of a saturated carbon; -1.365
O=C1CC(Cc2ccccc2)CCN1[N+](=O)[O-] + nitric acid (O[N+](=O)[O-]) = O=C1CC(Cc2ccc([N+](=O)[O-])cc2)CCN1[N+](=O)[O-] + water (O): nitration of the aromatic ring with nitric acid; -1.297
O=C1CC(Cc2ccccc2)CCN1[N+](=O)[O-] + chlorine (ClCl) = O=C1CC(Cc2ccc(Cl)cc2)CCN1[N+](=O)[O-] + hydrogen chloride (Cl): chlorination of the aromatic ring; -1.260
COc1ccc2cc(N(C)C)cc(N(N)C=O)c2c1 + hydrogen peroxide (OO) = COc1ccc2cc(N(C)C)cc(N(N)C(=O)O)c2c1 + water (O): oxidation of the C(=O)-H group with hydrogen peroxide; -3.441
COc1ccc2cc(N(C)C)cc(N(N)C=O)c2c1 + nitric acid (O[N+](=O)[O-]) = COc1ccc2cc(N(C)C)cc(N(N)C=O)c2c1[N+](=O)[O-] + water (O): nitration of the aromatic ring with nitric acid; -0.909
COc1ccc2cc(N(C)C)cc(N(N)C=O)c2c1 + chlorine (ClCl) = COc1ccc2cc(N(C)CCl)cc(N(N)C=O)c2c1 + hydrogen chloride (Cl): chlorination of a saturated carbon; -1.422
COc1ccc2cc(N(C)C)cc(N(N)C=O)c2c1 + nitric acid (O[N+](=O)[O-]) = COc1cc([N+](=O)[O-])c2cc(N(C)C)cc(N(N)C=O)c2c1 + water (O): nitration of the aromatic ring with nitric acid; -1.145
COc1ccc2cc(N(C)C)cc(N(N)C=O)c2c1 + water (O) = COc1ccc2cc(N(C)C)cc(NN)c2c1 + formic acid (O=CO): hydrolysis of the C(=O)-N bond; 0.279
COc1ccc2cc(N(C)C)cc(N(N)C=O)c2c1 + chlorine (ClCl) = COc1cc2c(N(N)C=O)cc(N(C)C)cc2cc1Cl + hydrogen chloride (Cl): chlorination of the aromatic ring; -1.198
COc1ccc2cc(N(C)C)cc(N(N)C=O)c2c1 + chlorine (ClCl) = CN(C)c1cc(N(N)C=O)c2cc(OCCl)ccc2c1 + hydrogen chloride (Cl): chlorination of a saturated carbon; -1.284
COc1ccc2cc(N(C)C)cc(N(N)C=O)c2c1 + chlorine (ClCl) = COc1ccc2c(Cl)c(N(C)C)cc(N(N)C=O)c2c1 + hydrogen chloride (Cl): chlorination of the aromatic ring; -1.138